Computed reaction thermochemistry (isolated molecules, 298.15 K, ±3 kJ/mol)

reaction	ΔH (kJ/mol)	Gibbs energy of reaction (kJ/mol)
CS(=O)C(O)CCC(=O)O + CO ⇌ COC(=O)CCC(O)S(C)=O + O	-20.1	-14.3
CS(=O)C(O)CCC(=O)O ⇌ CS(=O)C(=O)CCC(=O)O + [H][H]	74.4	35.7
CS(=O)C(O)CCC(=O)O ⇌ CS(=O)C=CCC(=O)O + O	58.0	13.9
CS(=O)C(O)CCC(=O)O + CN ⇌ CNC(=O)CCC(O)S(C)=O + O	-28.4	-23.5
CS(=O)C(O)CCC(=O)O + ClCl ⇌ CS(=O)C(O)CC(Cl)C(=O)O + Cl	-101.1	-98.2
CS(=O)C(O)CCC(=O)O + C ⇌ CCCC(=O)O + CS(=O)CO	30.8	19.8
CS(=O)C(O)CCC(=O)O ⇌ CCC(O)S(C)=O + O=C=O	-27.9	-73.6
CS(=O)C(O)CCC(=O)O + ClCl ⇌ O=C(O)CCC(O)S(=O)CCl + Cl	-98.8	-95.6
CS(=O)CC(O)O + ClCl ⇌ CS(=O)CC(O)(O)Cl + Cl	-143.9	-140.5
CS(=O)CC(O)O + C ⇌ CC(O)O + CS(C)=O	19.5	8.1
CS(=O)CC(O)O ⇌ CS(=O)CC(=O)O + [H][H]	16.7	-19.2
CS(=O)CC(O)O ⇌ CS(=O)C=CO + O	52.8	5.2
CS(=O)CC(O)O + ClCl ⇌ O=S(CCl)CC(O)O + Cl	-102.6	-100.7
CS(=O)CC(O)O + C ⇌ CCS(C)=O + OCO	40.0	29.4
CS(=O)CC(O)[Si](C)(C)C + ClCl ⇌ C[Si](C)(C)C(O)CS(=O)CCl + Cl	-104.7	-100.7
CS(=O)CC(O)[Si](C)(C)C + C ⇌ CC(O)[Si](C)(C)C + CS(C)=O	29.5	17.4
CS(=O)CC(O)[Si](C)(C)C + ClCl ⇌ CS(=O)CC(O)[Si](C)(C)CCl + Cl	-107.2	-104.8
CS(=O)CC(O)[Si](C)(C)C ⇌ CS(=O)C=C[Si](C)(C)C + O	33.6	-15.0
CS(=O)CC(O)[Si](C)(C)C ⇌ CS(=O)CC(=O)[Si](C)(C)C + [H][H]	80.8	44.4
CS(=O)CC(O)[Si](C)(C)C + C ⇌ CCS(C)=O + C[Si](C)(C)CO	36.7	22.6